Calculated positions (Å), relaxed molecules. Atoms in the order of the SMILES, hydrogens last

CC[C@H]1CC[C@H](CF)C1=O

C1: at (-1.741, -2.407, -1.147)
C2: at (-0.837, -1.938, -0.015)
C3: at (-0.086, -0.664, -0.360)
C4: at (-0.925, 0.596, -0.587)
C5: at (0.047, 1.747, -0.305)
C6: at (0.821, 1.267, 0.920)
C7: at (2.183, 1.870, 1.143)
F8: at (2.052, 3.230, 1.398)
C9: at (0.896, -0.246, 0.728)
O10: at (1.623, -0.989, 1.343)
H11: at (-2.505, -1.664, -1.376)
H12: at (-1.164, -2.582, -2.055)
H13: at (-2.248, -3.335, -0.887)
H14: at (-0.109, -2.710, 0.236)
H15: at (-1.430, -1.764, 0.886)
H16: at (0.529, -0.841, -1.252)
H17: at (-1.747, 0.618, 0.134)
H18: at (-1.358, 0.647, -1.584)
H19: at (-0.447, 2.702, -0.146)
H20: at (0.736, 1.864, -1.146)
H21: at (0.219, 1.429, 1.820)
H22: at (2.809, 1.762, 0.256)
H23: at (2.679, 1.410, 1.995)

C6 [C@H]: H21, C7, C9 anticlockwise seen from C5

C#CCC[C@](N)(O)[S@](C)=O

C1: at (-1.296, 2.646, -3.295)
C2: at (-0.602, 2.132, -2.455)
C3: at (0.206, 1.489, -1.423)
C4: at (-0.611, 0.456, -0.641)
C5: at (0.222, -0.252, 0.420)
N6: at (0.505, 0.594, 1.532)
O7: at (1.375, -0.836, -0.114)
S8: at (-0.826, -1.693, 0.994)
C9: at (0.159, -2.158, 2.419)
O10: at (-0.520, -2.718, -0.055)
H11: at (-1.900, 3.100, -4.041)
H12: at (0.599, 2.261, -0.759)
H13: at (1.065, 0.997, -1.877)
H14: at (-1.471, 0.929, -0.166)
H15: at (-0.988, -0.296, -1.337)
H16: at (1.344, 0.282, 2.003)
H17: at (0.649, 1.550, 1.241)
H18: at (1.084, -1.688, -0.495)
H19: at (1.195, -2.266, 2.105)
H20: at (0.042, -1.412, 3.201)
H21: at (-0.233, -3.116, 2.748)

CC(=O)C[C@H]1C(=O)NC(=O)[C@H]1P(C)C

C1: at (-0.592, 1.229, 3.372)
C2: at (0.123, 1.500, 2.080)
O3: at (0.033, 2.557, 1.494)
C4: at (0.977, 0.374, 1.536)
C5: at (1.338, 0.595, 0.082)
C6: at (2.326, -0.437, -0.429)
O7: at (3.252, -0.930, 0.165)
N8: at (1.984, -0.706, -1.742)
C9: at (0.814, -0.089, -2.165)
O10: at (0.386, -0.149, -3.292)
C11: at (0.200, 0.578, -0.957)
P12: at (-1.345, -0.315, -0.387)
C13: at (-2.435, -0.013, -1.824)
C14: at (-0.888, -2.069, -0.702)
H15: at (-1.001, 2.150, 3.775)
H16: at (0.077, 0.762, 4.094)
H17: at (-1.403, 0.527, 3.172)
H18: at (1.895, 0.324, 2.130)
H19: at (0.463, -0.577, 1.694)
H20: at (1.847, 1.560, 0.010)
H21: at (2.537, -1.293, -2.345)
H22: at (-0.134, 1.582, -1.214)
H23: at (-3.340, -0.605, -1.690)
H24: at (-2.722, 1.038, -1.843)
H25: at (-1.958, -0.275, -2.768)
H26: at (-1.755, -2.686, -0.465)
H27: at (-0.603, -2.251, -1.739)
H28: at (-0.075, -2.378, -0.045)

C=C[C@H](CCl)OC(=O)Cc1ccc(C#N)cc1

C1: at (1.774, 2.991, -0.122)
C2: at (1.549, 1.912, -0.867)
C3: at (2.403, 0.685, -0.797)
C4: at (2.944, 0.330, -2.162)
Cl5: at (4.026, -1.081, -2.092)
O6: at (1.600, -0.436, -0.378)
C7: at (1.446, -0.580, 0.951)
O8: at (1.970, 0.120, 1.775)
C9: at (0.498, -1.718, 1.248)
C10: at (-0.916, -1.301, 0.933)
C11: at (-1.548, -1.739, -0.228)
C12: at (-2.840, -1.329, -0.529)
C13: at (-3.508, -0.465, 0.338)
C14: at (-4.842, -0.036, 0.032)
N15: at (-5.918, 0.313, -0.217)
C16: at (-2.883, -0.017, 1.504)
C17: at (-1.594, -0.436, 1.794)
H18: at (1.148, 3.868, -0.199)
H19: at (2.588, 3.014, 0.590)
H20: at (0.716, 1.879, -1.561)
H21: at (3.213, 0.824, -0.085)
H22: at (2.136, 0.087, -2.847)
H23: at (3.517, 1.164, -2.555)
H24: at (0.604, -1.964, 2.301)
H25: at (0.779, -2.578, 0.644)
H26: at (-1.025, -2.402, -0.903)
H27: at (-3.331, -1.671, -1.428)
H28: at (-3.408, 0.651, 2.169)
H29: at (-1.104, -0.086, 2.693)

C3 [C@H]: H21, C4, O6 anticlockwise seen from C2

C[S@](=O)/C=C\C(=O)OCOc1ccccc1

C1: at (-1.451, 1.077, -0.907)
S2: at (-1.249, 1.998, 0.633)
O3: at (-2.530, 2.695, 0.879)
C4: at (-0.186, 3.256, -0.080)
C5: at (1.126, 3.240, -0.327)
C6: at (2.055, 2.107, -0.141)
O7: at (3.180, 2.101, -0.566)
O8: at (1.499, 1.092, 0.566)
C9: at (2.274, -0.102, 0.685)
O10: at (1.841, -1.051, -0.230)
C11: at (0.637, -1.673, 0.013)
C12: at (-0.201, -1.370, 1.080)
C13: at (-1.404, -2.064, 1.213)
C14: at (-1.770, -3.038, 0.295)
C15: at (-0.920, -3.327, -0.770)
C16: at (0.281, -2.649, -0.913)
H17: at (-0.491, 0.677, -1.225)
H18: at (-1.873, 1.753, -1.648)
H19: at (-2.141, 0.266, -0.688)
H20: at (-0.774, 4.147, -0.274)
H21: at (1.597, 4.113, -0.755)
H22: at (3.309, 0.113, 0.448)
H23: at (2.146, -0.441, 1.710)
H24: at (0.039, -0.587, 1.782)
H25: at (-2.058, -1.822, 2.038)
H26: at (-2.705, -3.566, 0.404)
H27: at (-1.192, -4.083, -1.492)
H28: at (0.954, -2.859, -1.732)

C4=C5 Z: S2 and C6 on the same side

CC(C)(C)c1ccc(CO)s1

C1: at (2.289, 0.143, 1.400)
C2: at (0.874, -0.422, 1.299)
C3: at (0.093, -0.038, 2.560)
C4: at (0.952, -1.948, 1.199)
C5: at (0.179, 0.141, 0.082)
C6: at (0.611, 1.097, -0.796)
C7: at (-0.334, 1.385, -1.821)
C8: at (-1.480, 0.650, -1.716)
C9: at (-2.669, 0.681, -2.618)
O10: at (-2.892, -0.548, -3.294)
S11: at (-1.400, -0.409, -0.360)
H12: at (2.783, -0.272, 2.278)
H13: at (2.881, -0.114, 0.522)
H14: at (2.275, 1.228, 1.503)
H15: at (-0.919, -0.445, 2.533)
H16: at (0.595, -0.430, 3.446)
H17: at (0.019, 1.046, 2.653)
H18: at (-0.042, -2.393, 1.156)
H19: at (1.498, -2.250, 0.305)
H20: at (1.467, -2.352, 2.072)
H21: at (1.572, 1.580, -0.719)
H22: at (-0.176, 2.110, -2.606)
H23: at (-2.531, 1.503, -3.327)
H24: at (-3.583, 0.870, -2.058)
H25: at (-2.061, -0.812, -3.696)